# Conformers of O=C(O)[C@H]1N[C@@H]1F, calculated (isolated molecules, atoms numbered as in the SMILES, hydrogens last, ±0.4 kJ/mol)

conformer,shape,energy above the lowest (kJ/mol)
1,O1-C2-O3-H8 -1°; O1-C2-C4-N5 -19°,0.0
2,O1-C2-O3-H8 1°; O1-C2-C4-N5 156°,7.8
3,O1-C2-O3-H8 -175°; O1-C2-C4-N5 177°; hydrogen bond O3-H···N5 2.01 Å,14.4
4,O1-C2-O3-H8 -1°; O1-C2-C4-N5 146°,17.1